A distorted molecule, computed positions (bohr) and forces (hartree/bohr, ±0.00018). Atoms in the order of the SMILES, hydrogens last

# F[C@H](C[C@@H]1CO1)c1ccncc1

Energy above the relaxed shape: 0.0122 hartree

F1: at (-0.361, 0.965, 3.928); force (-0.0001, -0.0003, 0.0002)
C2: at (-0.839, 0.677, 1.357); force (0.0016, 0.0007, -0.0008)
C3: at (-0.901, -2.132, 0.778); force (-0.0001, 0.0067, 0.0018)
C4: at (-3.056, -3.415, 2.096); force (0.0233, 0.0247, 0.0080)
C5: at (-4.382, -5.296, 0.757); force (-0.0574, -0.0778, 0.0589)
O6: at (-5.490, -2.931, 1.014); force (-0.0042, 0.0224, -0.0080)
C7: at (1.155, 2.028, -0.141); force (-0.0005, 0.0001, 0.0003)
C8: at (3.543, 2.496, 0.839); force (0.0000, 0.0002, -0.0004)
C9: at (5.325, 3.667, -0.696); force (0.0003, 0.0001, 0.0002)
N10: at (4.891, 4.377, -3.077); force (-0.0006, -0.0001, -0.0001)
C11: at (2.582, 3.923, -3.992); force (0.0006, 0.0000, 0.0004)
C12: at (0.669, 2.771, -2.615); force (0.0006, 0.0002, 0.0000)
H13: at (-2.690, 1.509, 0.996); force (-0.0001, -0.0001, -0.0001)
H14: at (-1.103, -2.386, -1.258); force (0.0000, 0.0003, 0.0003)
H15: at (0.900, -2.958, 1.354); force (0.0001, -0.0004, 0.0001)
H16: at (-3.039, -3.345, 4.142); force (0.0001, -0.0040, -0.0009)
H17: at (-3.930, -6.030, -1.011); force (0.0118, -0.0018, -0.0316)
H18: at (-5.457, -6.825, 2.004); force (0.0250, 0.0295, -0.0281)
H19: at (4.002, 1.984, 2.759); force (0.0001, -0.0001, 0.0003)
H20: at (7.199, 4.058, 0.026); force (0.0000, 0.0000, 0.0000)
H21: at (2.248, 4.523, -5.917); force (-0.0002, 0.0000, -0.0003)
H22: at (-1.168, 2.474, -3.462); force (-0.0003, -0.0001, -0.0001)